Geometry, calculated (isolated molecules, Å, at the energy minimum):

C[C@]1(C=O)CCC[C@H]([C@@H](N)SCSc2ccsn2)C1, C13H20N2OS3

39
C13H20N2OS3
C -2.928 1.091 1.110
C -1.654 0.250 1.240
C -2.034 -1.139 0.775
O -1.650 -1.684 -0.231
C -1.246 0.154 2.715
C 0.077 -0.581 2.893
C 1.178 0.103 2.091
C 0.817 0.157 0.609
C 1.899 0.834 -0.236
N 2.248 2.134 0.290
S 3.379 -0.266 -0.417
C 3.055 -1.045 -2.012
S 1.625 -2.153 -2.117
C 0.446 -1.127 -2.912
C -0.872 -1.604 -3.168
C -1.597 -0.642 -3.805
S -0.631 0.741 -4.028
N 0.713 0.099 -3.316
C -0.529 0.852 0.400
H -2.752 2.086 1.518
H -3.221 1.195 0.065
H -3.758 0.642 1.659
H -2.757 -1.651 1.444
H -1.156 1.170 3.108
H -2.043 -0.335 3.284
H -0.024 -1.618 2.559
H 0.343 -0.615 3.950
H 2.128 -0.421 2.221
H 1.300 1.120 2.478
H 0.730 -0.868 0.244
H 1.528 0.968 -1.252
H 2.890 2.600 -0.336
H 2.716 2.051 1.183
H 3.931 -1.655 -2.221
H 2.943 -0.297 -2.794
H -1.241 -2.570 -2.866
H -2.624 -0.687 -4.129
H -0.804 0.802 -0.658
H -0.428 1.909 0.662

Rotational constants (GHz): 0.350, 0.265, 0.197

C[C@]1(C=O)CCC[C@@H]([C@H](N)SCSc2ccsn2)C1, C13H20N2OS3

39
C13H20N2OS3
C 1.865 2.315 1.861
C 0.655 1.375 1.833
C -0.508 2.163 2.393
O -1.173 1.850 3.350
C 0.889 0.108 2.649
C 1.898 -0.819 1.982
C 1.477 -1.159 0.557
C 1.280 0.100 -0.292
C 0.867 -0.294 -1.713
N 1.931 -1.053 -2.331
S 0.389 1.142 -2.772
C -1.410 1.105 -2.650
S -2.187 -0.371 -3.362
C -2.737 -1.219 -1.928
C -3.373 -2.490 -2.036
C -3.700 -2.950 -0.793
S -3.214 -1.816 0.377
N -2.588 -0.743 -0.710
C 0.266 1.019 0.385
H 2.119 2.582 2.887
H 1.656 3.232 1.308
H 2.740 1.851 1.410
H -0.732 3.097 1.839
H -0.065 -0.413 2.756
H 1.209 0.376 3.658
H 2.888 -0.355 1.968
H 1.995 -1.734 2.566
H 2.204 -1.815 0.082
H 0.524 -1.701 0.584
H 2.240 0.626 -0.374
H -0.025 -0.922 -1.671
H 1.671 -1.317 -3.272
H 2.770 -0.490 -2.401
H -1.756 1.194 -1.623
H -1.763 1.959 -3.224
H -3.562 -3.004 -2.964
H -4.188 -3.875 -0.533
H 0.148 1.937 -0.195
H -0.702 0.510 0.396

Rotational constants (GHz): 0.356, 0.222, 0.176

C[C@]1(C=O)CCC[C@@H]([C@@H](N)SCSc2ccsn2)C1, C13H20N2OS3

39
C13H20N2OS3
C 1.159 0.585 1.793
C 2.109 0.112 0.686
C 3.341 -0.419 1.384
O 4.471 -0.039 1.201
C 2.476 1.234 -0.280
C 1.303 1.624 -1.173
C 0.746 0.416 -1.918
C 0.307 -0.672 -0.940
C -0.282 -1.899 -1.639
N -0.573 -2.951 -0.688
S -1.701 -1.482 -2.755
C -2.613 -0.247 -1.824
S -3.301 -0.850 -0.250
C -2.956 0.507 0.809
C -3.244 0.436 2.204
C -2.875 1.600 2.813
S -2.225 2.662 1.656
N -2.413 1.629 0.382
C 1.503 -1.081 -0.076
H 0.215 0.941 1.386
H 0.938 -0.230 2.485
H 1.608 1.403 2.358
H 3.134 -1.229 2.113
H 3.308 0.895 -0.901
H 2.842 2.096 0.281
H 1.626 2.383 -1.888
H 0.504 2.075 -0.579
H 1.521 0.000 -2.573
H -0.077 0.715 -2.565
H -0.466 -0.262 -0.281
H 0.452 -2.283 -2.352
H -1.323 -2.652 -0.076
H -0.908 -3.772 -1.174
H -3.433 0.058 -2.469
H -2.008 0.625 -1.591
H -3.686 -0.416 2.696
H -2.959 1.862 3.855
H 1.211 -1.864 0.624
H 2.268 -1.510 -0.733

Rotational constants (GHz): 0.337, 0.245, 0.174

C[C@]1(C=O)CCC[C@](C)(/C=N\O)CC1, C11H19NO2

33
C11H19NO2
C -1.224 1.473 2.737
C -1.037 1.124 1.255
C -1.620 2.291 0.483
O -2.616 2.260 -0.195
C -1.784 -0.169 0.940
C -1.510 -0.825 -0.412
C -0.125 -1.469 -0.515
C 1.004 -0.535 -1.010
C 1.041 -0.526 -2.543
C 2.344 -0.998 -0.477
N 2.923 -2.132 -0.568
O 2.154 -3.074 -1.274
C 0.807 0.913 -0.536
C 0.468 1.082 0.948
H -0.812 2.457 2.969
H -2.279 1.468 3.008
H -0.706 0.738 3.354
H -1.055 3.239 0.604
H -1.544 -0.895 1.724
H -2.851 0.045 1.022
H -2.256 -1.610 -0.543
H -1.682 -0.115 -1.224
H 0.140 -1.878 0.463
H -0.163 -2.322 -1.189
H 1.774 0.194 -2.909
H 1.293 -1.509 -2.932
H 0.062 -0.236 -2.929
H 2.954 -0.283 0.065
H 2.724 -3.846 -1.255
H 0.027 1.373 -1.147
H 1.722 1.463 -0.768
H 0.904 2.016 1.313
H 0.924 0.285 1.542

Rotational constants (GHz): 1.342, 0.406, 0.394

C[C@]1(C=O)CCC[C@@](C)(/C=N/O)CC1, C11H19NO2

33
C11H19NO2
C -3.297 -0.399 0.500
C -1.901 -0.261 -0.124
C -2.136 0.305 -1.511
O -2.010 -0.299 -2.547
C -1.251 -1.640 -0.204
C 0.235 -1.687 -0.554
C 1.124 -1.140 0.563
C 1.436 0.366 0.476
C 1.937 0.833 1.847
C 2.573 0.541 -0.494
N 2.461 1.231 -1.556
O 3.671 1.230 -2.272
C 0.222 1.197 0.044
C -1.110 0.786 0.676
H -3.203 -0.673 1.551
H -3.851 0.540 0.445
H -3.875 -1.171 -0.008
H -2.486 1.358 -1.517
H -1.390 -2.134 0.763
H -1.809 -2.220 -0.940
H 0.426 -1.161 -1.492
H 0.495 -2.731 -0.734
H 2.076 -1.677 0.586
H 0.647 -1.341 1.527
H 1.142 0.750 2.588
H 2.773 0.218 2.185
H 2.267 1.871 1.809
H 3.521 0.055 -0.263
H 3.456 1.764 -3.039
H 0.136 1.160 -1.043
H 0.436 2.241 0.280
H -0.973 0.418 1.697
H -1.743 1.673 0.764

Rotational constants (GHz): 1.049, 0.459, 0.402

C[C@]1(C=O)CCC[C@H]1C(=O)Nc1cccc(O)c1, C14H17NO3

35
C14H17NO3
C 0.226 3.082 0.870
C -0.789 1.971 1.094
C -1.615 1.793 -0.157
O -1.987 0.748 -0.642
C -1.825 2.301 2.193
C -2.439 0.943 2.568
C -1.365 -0.118 2.224
C -0.172 0.688 1.685
C 0.867 -0.037 0.839
O 2.052 0.052 1.115
N 0.371 -0.759 -0.203
C 1.075 -1.494 -1.170
C 2.449 -1.738 -1.105
C 3.037 -2.493 -2.113
C 2.298 -3.004 -3.172
C 0.931 -2.750 -3.220
O 0.135 -3.215 -4.226
C 0.319 -2.000 -2.228
H -0.257 3.990 0.506
H 0.987 2.783 0.149
H 0.729 3.316 1.808
H -1.940 2.749 -0.608
H -1.281 2.734 3.034
H -2.566 3.034 1.870
H -3.341 0.763 1.985
H -2.724 0.916 3.617
H -1.744 -0.813 1.479
H -1.067 -0.703 3.093
H 0.415 1.035 2.538
H -0.616 -0.636 -0.379
H 3.028 -1.342 -0.291
H 4.100 -2.686 -2.069
H 2.773 -3.591 -3.948
H 0.677 -3.707 -4.846
H -0.745 -1.813 -2.290

Rotational constants (GHz): 0.887, 0.228, 0.207